**Computed enthalpies of isomers (gas phase, 298.15 K)**

**C4H6N2O3S (±0.2 kcal/mol)**

{"isomer": "C[S@](=O)[C@H]1NC(=O)NC1=O", "enthalpy_above_the_lowest_of_these_kcal_per_mol": 0.0}
{"isomer": "C[S@](=O)[C@@H]1NC(=O)NC1=O", "enthalpy_above_the_lowest_of_these_kcal_per_mol": 0.3}

**C7H9NO5 (±0.2 kcal/mol)**

{"isomer": "CC(=O)CCC(=O)/C=C(\\O)[N+](=O)[O-]", "enthalpy_above_the_lowest_of_these_kcal_per_mol": 0.0}
{"isomer": "CC(=O)CCC(=O)/C=C(/O)[N+](=O)[O-]", "enthalpy_above_the_lowest_of_these_kcal_per_mol": 8.9}

**C6H9N3O2S (±0.5 kcal/mol)**

{"isomer": "CC(C)n1cnnc1SC(=O)O", "enthalpy_above_the_lowest_of_these_kcal_per_mol": 0.0}
{"isomer": "CNc1cccc(S(N)(=O)=O)n1", "enthalpy_above_the_lowest_of_these_kcal_per_mol": 6.5}
{"isomer": "CS(=O)(=O)c1nccc(CN)n1", "enthalpy_above_the_lowest_of_these_kcal_per_mol": 20.3}
{"isomer": "CS(=O)(=O)c1ncc(CN)cn1", "enthalpy_above_the_lowest_of_these_kcal_per_mol": 23.9}

**C13H17F4N4OP (±0.3 kcal/mol)**

{"isomer": "CP(C)[C@]1(F)CCNC[C@@]1(/N=C/c1ccncn1)OC(F)(F)F", "enthalpy_above_the_lowest_of_these_kcal_per_mol": 0.0}
{"isomer": "CP(C)[C@]1(F)CCNC[C@]1(/N=C/c1ccncn1)OC(F)(F)F", "enthalpy_above_the_lowest_of_these_kcal_per_mol": 0.5}
{"isomer": "CP(C)[C@]1(F)CCNC[C@@]1(/N=C\\c1ccncn1)OC(F)(F)F", "enthalpy_above_the_lowest_of_these_kcal_per_mol": 7.6}
{"isomer": "CP(C)[C@]1(F)CCNC[C@]1(/N=C\\c1ccncn1)OC(F)(F)F", "enthalpy_above_the_lowest_of_these_kcal_per_mol": 9.0}